Distorted molecules: calculated positions (Å) and forces (eV/Å, ±0.009); atoms in the order of the SMILES, hydrogens last

N#Cc1ccccn1:

Energy above the relaxed shape: 0.712 eV

atom x y z Fx Fy Fz
N1 0.366 3.523 -0.977 0.036 0.082 0.011
C2 0.194 2.406 -0.730 -0.167 0.013 -0.202
C3 0.020 1.016 -0.380 1.609 0.413 1.672
C4 0.842 0.558 0.741 -7.425 -6.787 -5.810
C5 0.570 -0.855 0.989 1.192 2.212 0.508
C6 -0.338 -1.591 0.243 0.098 0.454 -0.064
C7 -1.023 -0.959 -0.791 -0.010 -0.111 0.019
N8 -0.859 0.322 -1.112 0.368 0.010 0.424
H9 1.450 1.107 1.220 4.313 3.887 3.401
H10 1.119 -1.309 1.801 -0.063 -0.223 0.007
H11 -0.519 -2.636 0.452 0.054 0.043 0.040
H12 -1.737 -1.507 -1.392 -0.006 0.008 -0.005

C=CCCC(=S)OCNC(C)=O:

Energy above the relaxed shape: 5.985 eV

atom x y z Fx Fy Fz
C1 -1.004 -3.612 0.339 6.657 -5.583 12.099
C2 -1.592 -2.927 -0.398 -9.388 8.124 -13.069
C3 -2.437 -1.622 -0.347 5.758 0.656 4.728
C4 -1.840 -0.413 -1.226 -2.325 -2.351 0.871
C5 -0.303 -0.330 -0.888 -8.813 -0.676 -6.500
S6 0.620 -0.331 -2.084 5.252 -0.302 -4.988
O7 -0.278 -0.112 0.261 4.660 1.865 10.458
C8 1.212 0.165 0.688 -3.132 3.640 0.111
N9 1.584 1.466 0.231 0.860 -5.399 -4.155
C10 1.698 2.430 1.044 -1.717 5.274 1.326
C11 2.102 3.692 0.479 4.999 6.405 -3.692
O12 1.153 2.532 2.104 -0.578 -1.368 3.256
H13 -0.884 -3.330 1.414 0.034 -0.198 -0.679
H14 -0.567 -4.504 0.095 0.985 -2.070 -0.669
H15 -1.728 -3.381 -1.427 0.363 0.609 0.645
H16 -3.425 -1.798 -0.338 -3.503 -0.652 -1.108
H17 -2.313 -1.415 0.859 -0.165 0.390 -2.644
H18 -2.471 0.469 -0.925 1.178 -0.467 -0.322
H19 -2.108 -0.703 -2.263 0.756 0.539 0.424
H20 1.814 -0.533 0.282 1.547 -2.622 -1.024
H21 1.109 0.299 1.714 0.039 -0.642 1.818
H22 1.998 1.528 -0.708 -0.397 -0.088 0.805
H23 1.664 4.739 0.830 0.428 -2.884 0.024
H24 2.079 3.866 -0.692 -0.383 -1.090 2.024
H25 3.341 3.961 0.563 -3.114 -1.107 0.264

OCC/C=C\OCc1ccccc1:

Energy above the relaxed shape: 9.631 eV

atom x y z Fx Fy Fz
O1 0.052 -2.889 1.110 3.066 -3.617 -1.319
C2 -0.997 -2.170 1.287 -2.024 6.815 2.851
C3 -0.814 -1.145 2.473 2.276 -0.249 4.789
C4 0.390 -0.098 2.364 -15.126 -1.409 13.289
C5 1.273 0.105 1.669 13.847 2.197 -11.612
O6 1.598 -0.778 0.572 -0.696 1.748 2.291
C7 1.987 0.017 -0.450 -3.502 -7.509 -7.275
C8 0.943 0.601 -1.428 -3.140 1.966 1.438
C9 -0.165 -0.067 -1.884 -0.254 -5.652 -1.904
C10 -1.461 0.333 -2.457 9.138 -0.554 5.433
C11 -1.534 1.565 -2.300 -2.426 12.163 -1.876
C12 -0.540 2.579 -1.837 -0.024 -11.620 -0.286
C13 0.643 2.029 -1.478 3.268 1.367 4.603
H14 0.664 -2.427 0.505 -0.451 -0.208 0.680
H15 -1.230 -1.426 0.612 0.353 1.314 -3.166
H16 -1.998 -2.334 1.481 -1.938 -3.450 0.490
H17 -0.368 -1.836 3.383 -1.110 1.359 -1.881
H18 -1.754 -0.660 3.067 1.985 -0.942 -2.131
H19 0.506 0.733 3.202 -1.262 -1.895 -1.188
H20 1.941 0.997 1.753 -0.203 -1.165 -0.325
H21 2.575 0.729 -0.371 5.701 6.528 2.442
H22 2.543 -0.728 -1.104 -0.212 0.831 0.385
H23 -0.091 -1.208 -2.080 0.442 1.498 1.061
H24 -1.906 -0.320 -2.946 -4.691 -5.287 -4.042
H25 -2.278 2.149 -2.868 -0.622 -0.508 0.584
H26 -0.474 3.501 -1.885 -1.195 8.621 -0.528
H27 1.310 2.830 -0.700 -1.197 -2.339 -2.805